Calculated effects of one substituent (isolated molecules, 298.15 K, ±2 kJ/mol):

Bond dissociation enthalpy:

substituent: molecule; product; bond dissociation enthalpy (kJ/mol)
- methyl: C=CCC(C)CO; C=CCC(C)C[O] + [H]; 439
- hydroxymethyl: C=CCC(CO)CO; C=CCC(C[O])CO + [H]; 444
- bromo: C=CCC(Br)CO; C=CCC(Br)C[O] + [H]; 444
- hydroxy: C=CCC(O)CO; C=CCC(O)C[O] + [H]; 444
- trifluoromethoxy: C=CCC(CO)OC(F)(F)F; C=CCC(C[O])OC(F)(F)F + [H]; 449

Deprotonation enthalpy:

substituent: molecule; product; deprotonation enthalpy (kJ/mol)
- hydroxy: O=CCS(=O)(=O)NCO; O=C[CH-]S(=O)(=O)NCO; 1383
- methylthio: CSCNS(=O)(=O)CC=O; CSCNS(=O)(=O)[CH-]C=O; 1387
- vinyl: C=CCNS(=O)(=O)CC=O; C=CCNS(=O)(=O)[CH-]C=O; 1401
- benzyl: O=CCS(=O)(=O)NCCc1ccccc1; O=C[CH-]S(=O)(=O)NCCc1ccccc1; 1403
- aminomethyl: NCCNS(=O)(=O)CC=O; NCCNS(=O)(=O)[CH-]C=O; 1405

Hydration of the carbonyl group with O:

substituent: molecule; product; reaction enthalpy (kJ/mol)
- 4-chlorophenyl: NCC(=O)Cc1ccc(Cl)cc1; NCC(O)(O)Cc1ccc(Cl)cc1; -42
- acetamido: CC(=O)NCC(=O)CN; CC(=O)NCC(O)(O)CN; -42
- cyclopropyl: NCC(=O)CC1CC1; NCC(O)(O)CC1CC1; -41
- H: CC(=O)CN; CC(O)(O)CN; -36
- ethyl: CCCC(=O)CN; CCCC(O)(O)CN; -34